# Computed bond strengths (isolated molecules, 298.15 K, some bonds left out, ±0.5 kcal/mol)

## CCC(C)CC(N)=O

| bond | radicals formed | bond dissociation enthalpy (kcal/mol) |
| --- | --- | --- |
| C-C | C[CH]CC + [CH2]C(N)=O | 84.7 |
| C-C | [CH2]C + C[CH]CC(N)=O | 87.0 |
| C-C | [CH2]C(C)CC + N[C]=O | 87.6 |
| C-C | CC[CH]CC(N)=O + [CH3] | 89.2 |
| C-C | [CH3] + [CH2]C(C)CC(N)=O | 89.4 |
| C-H | CCC(C)[CH]C(N)=O + [H] | 94.6 |
| C-H | CC[C](C)CC(N)=O + [H] | 97.0 |
| C-N | CCC(C)C[C]=O + [NH2] | 98.5 |
| C-H | C[CH]C(C)CC(N)=O + [H] | 98.6 |
| C-H | [CH2]CC(C)CC(N)=O + [H] | 100.7 |
| C-H | [CH2]C(CC)CC(N)=O + [H] | 101.4 |
| N-H | CCC(C)CC([NH])=O + [H] | 112.0 |

## C#Cc1ncco1

| bond | radicals formed | bond dissociation enthalpy (kcal/mol) |
| --- | --- | --- |
| C-H | C#Cc1n[c]co1 + [H] | 119.2 |
| C-H | C#Cc1nc[c]o1 + [H] | 121.3 |
| C-H | [C]#Cc1ncco1 + [H] | 131.6 |
| C-C | [C]#C + [c]1ncco1 | 143.5 |

## ClC1CCC(c2ccco2)C1

| bond | radicals formed | bond dissociation enthalpy (kcal/mol) |
| --- | --- | --- |
| C-H | ClC1CC[C](c2ccco2)C1 + [H] | 82.1 |
| C-Cl | [Cl] + [CH]1CCC(c2ccco2)C1 | 83.6 |
| C-H | Cl[C]1CCC(c2ccco2)C1 + [H] | 95.6 |
| C-H | ClC1[CH]CC(c2ccco2)C1 + [H] | 95.8 |
| C-H | ClC1[CH]C(c2ccco2)CC1 + [H] | 96.8 |
| C-H | ClC1C[CH]C(c2ccco2)C1 + [H] | 97.7 |
| C-C | ClC1C[CH]CC1 + [c]1ccco1 | 109.5 |
| C-H | ClC1CCC(c2cc[c]o2)C1 + [H] | 119.7 |
| C-H | ClC1CCC(c2c[c]co2)C1 + [H] | 119.8 |
| C-H | ClC1CCC(c2[c]cco2)C1 + [H] | 120.0 |

## C=C(C)CC(O)C(O)C(=O)OC

| bond | radicals formed | bond dissociation enthalpy (kcal/mol) |
| --- | --- | --- |
| C-C | C=C(C)C[CH]O + COC(=O)[CH]O | 72.0 |
| C-C | [CH2]C(=C)C + COC(=O)C(O)[CH]O | 73.1 |
| C-H | C=C(C)CC(O)[C](O)C(=O)OC + [H] | 85.7 |
| C-H | C=C(C)[CH]C(O)C(O)C(=O)OC + [H] | 87.4 |
| C-H | [CH2]C(=C)CC(O)C(O)C(=O)OC + [H] | 88.9 |
| C-C | C=C(C)CC(O)[CH]O + CO[C]=O | 90.5 |
| C-O | C=C(C)CC(O)[CH]C(=O)OC + [OH] | 91.2 |
| C-H | C=C(C)C[C](O)C(O)C(=O)OC + [H] | 93.7 |
| C-O | C=C(C)C[CH]C(O)C(=O)OC + [OH] | 96.7 |
| C-C | C=[C]CC(O)C(O)C(=O)OC + [CH3] | 97.9 |
| C-C | C=[C]C + [CH2]C(O)C(O)C(=O)OC | 98.6 |
| C-H | [CH2]OC(=O)C(O)C(O)CC(=C)C + [H] | 100.6 |
| C-O | C=C(C)CC(O)C(O)[C]=O + C[O] | 101.8 |
| O-H | C=C(C)CC([O])C(O)C(=O)OC + [H] | 107.9 |
| O-H | C=C(C)CC(O)C([O])C(=O)OC + [H] | 110.4 |
| C-H | [CH]=C(C)CC(O)C(O)C(=O)OC + [H] | 111.8 |